Geometry and vibrations of CSC/C=C/C(=O)CC(=O)O, C7H10O3S (calculated, gas phase, Å, at the energy minimum)

Harmonic vibrations (cm^-1): 21, 41, 61, 79, 100, 134, 175, 180, 216, 267, 333, 340, 406, 485, 532, 554, 581, 662, 680, 719, 760, 812, 882, 907, 913, 966, 987, 997, 1012, 1093, 1155, 1170, 1197, 1247, 1276, 1309, 1331, 1335, 1364, 1403, 1457, 1467, 1477, 1495, 1688, 1740, 1816, 3044, 3056, 3074, 3114, 3128, 3136, 3150, 3163, 3177, 3767
Zero-point energy: 102.4 kcal/mol
Entropy at 298.15 K (vibrations below 60 cm^-1 counted as 60): 472.2 J/(mol K)
Rotational constants (GHz): 1.279, 0.576, 0.473

21
C7H10O3S
H 1.810 2.092 -1.738
C 1.030 -1.004 -0.063
O -0.567 1.114 1.747
C 0.763 2.223 -1.472
H -2.748 1.021 2.393
H 0.589 1.905 -0.447
O 1.705 -1.618 2.093
C 0.786 -1.331 1.352
H 2.076 -0.938 -0.337
H -1.311 -1.900 1.277
H 0.502 3.274 -1.570
H -0.630 -1.720 2.889
C -1.181 0.103 1.966
H -0.221 -0.968 -3.078
C -0.635 -1.298 1.885
H 1.388 -0.398 -2.603
H -0.979 -0.845 -0.681
S -0.295 1.331 -2.626
O -2.474 0.097 2.339
C 0.326 -0.353 -2.363
C 0.066 -0.786 -0.964